## Enthalpies of homolysis (calculated, isolated molecules, 298.15 K, ±1.8 kJ/mol)

### N=C(O)CC(N)=O

| bond | radicals formed | enthalpy of homolysis (kJ/mol) |
| --- | --- | --- |
| N-H | [NH]C(=O)CC(=N)O + [H] (hydrogen atom) | 474.0 |
| C-O | N=[C]CC(N)=O + [OH] (hydroxyl radical) | 444.4 |
| O-H | N=C([O])CC(N)=O + [H] (hydrogen atom) | 424.4 |
| C-N | N=C(O)C[C]=O + [NH2] (amino radical) | 417.6 |
| N-H | [N]=C(O)CC(N)=O + [H] (hydrogen atom) | 417.3 |
| C-C | N=[C]O + [CH2]C(N)=O | 383.2 |
| C-H | N=C(O)[CH]C(N)=O + [H] (hydrogen atom) | 377.9 |
| C-C | [CH2]C(=N)O + N[C]=O | 336.0 |

### N=C(O)CC1CC1

| bond | radicals formed | enthalpy of homolysis (kJ/mol) |
| --- | --- | --- |
| C-O | N=[C]CC1CC1 + [OH] (hydroxyl radical) | 471.6 |
| C-H | N=C(O)CC1[CH]C1 + [H] (hydrogen atom) | 456.3 |
| C-H | N=C(O)C[C]1CC1 + [H] (hydrogen atom) | 446.4 |
| O-H | N=C([O])CC1CC1 + [H] (hydrogen atom) | 426.7 |
| N-H | [N]=C(O)CC1CC1 + [H] (hydrogen atom) | 418.8 |
| C-C | N=[C]O + [CH2]C1CC1 | 390.5 |
| C-C | [CH2]C(=N)O + [CH]1CC1 | 388.8 |
| C-H | N=C(O)[CH]C1CC1 + [H] (hydrogen atom) | 380.7 |